Reaction energies (computed, gas phase, 298.15 K, ±2 to 5 kJ/mol):

reaction: type, ΔH (kJ/mol), ΔG (kJ/mol)
OCCC(F)(F)Nc1ncns1 + ClCl → OCC(Cl)C(F)(F)Nc1ncns1 + Cl: chlorination of a saturated carbon, -101.1, -97.8
OCCC(F)(F)Nc1ncns1 + C → CC(F)(F)Nc1ncns1 + CCO: exchange of groups with methane, 20.1, 9.3
OCCC1(Cc2cccc3c2NCNC3)CCC2CCC2O1 + [H][H] → CCC1CCC(CCO)(Cc2cccc3c2NCNC3)OC1: opening of the four-membered ring with hydrogen, -134.8, -105.1
OCCC1(Cc2cccc3c2NCNC3)CCC2CCC2O1 + O[N+](=O)[O-] → O=[N+]([O-])c1ccc(CC2(CCO)CCC3CCC3O2)c2c1CNCN2 + O: nitration of the aromatic ring with nitric acid, -115.2, -108.5
OCCC1(Cl)CCCN1 + ClCl → OC(Cl)CC1(Cl)CCCN1 + Cl: chlorination of a saturated carbon, -138.2, -133.8
OCCC1(Cl)CCCN1 → O=CCC1(Cl)CCCN1 + [H][H]: loss of hydrogen from the alcohol, 77.7, 39.7
OCCC1(F)CCCC1S → C=CC1(F)CCCC1S + O: loss of water, 44.0, -5.7
OCCC1(F)CCCC1S → O=CCC1(F)CCCC1S + [H][H]: loss of hydrogen from the alcohol, 72.4, 35.1
OCCC1(O)CCSCO1 + ClCl → OCC(Cl)C1(O)CCSCO1 + Cl: chlorination of a saturated carbon, -113.6, -110.8
OCCC1(O)CCSCO1 → OCCC1=CCSCO1 + O: loss of water, 72.4, 20.8
OCCC12CCCCC1CCCC2 → C=CC12CCCCC1CCCC2 + O: loss of water, 29.4, -16.0
OCCC12CCCCC1CCCC2 + C → CCC12CCCCC1CCCC2 + CO: exchange of groups with methane, 22.1, 14.8
OCCC1CC(CCO)C1NO + ClCl → OCCC1C(Cl)C(CCO)C1NO + Cl: chlorination of a saturated carbon, -126.0, -131.3
OCCC1CC(CCO)C1NO + C → CC1CC(CCO)C1NO + CCO: exchange of groups with methane, 9.0, -7.0
OCCC1CC2CCCCC2C1 + C → CCC1CC2CCCCC2C1 + CO: exchange of groups with methane, 22.5, 14.6
OCCC1CC2CCCCC2C1 → C=CC1CC2CCCCC2C1 + O: loss of water, 33.3, -13.2
OCCC1CC2CCCCC2N1 + C → CCC1CC2CCCCC2N1 + CO: exchange of groups with methane, 41.1, 28.4
OCCC1CC2CCCCC2N1 → C=CC1CC2CCCCC2N1 + O: loss of water, 51.8, 1.1
OCCC1CC2OCCCC12 + ClCl → OCCC1CC2OCCCC12Cl + Cl: chlorination of a saturated carbon, -142.2, -135.8
OCCC1CC2OCCCC12 + C → CCC1CC2OCCCC12 + CO: exchange of groups with methane, 22.9, 14.7
OCCC1CCC(Cc2ccno2)C(F)N1 + C → CC1CCC(CCO)NC1F + Cc1ccno1: exchange of groups with methane, 13.8, 2.9
OCCC1CCC(Cc2ccno2)C(F)N1 + ClCl → OCC(Cl)C1CCC(Cc2ccno2)C(F)N1 + Cl: chlorination of a saturated carbon, -130.8, -129.0
OCCC1CCC(F)C1 + ClCl → OCCC1CCC(F)C1Cl + Cl: chlorination of a saturated carbon, -128.7, -126.1
OCCC1CCC(F)C1 + C → CC1CCC(F)C1 + CCO: exchange of groups with methane, 10.3, 0.2